Tautomers (calculated, gas phase, 298.15 K, ±0.6 kcal/mol)

| tautomer A | tautomer B | ΔH (A to B) (kcal/mol) | ΔG (A to B) (kcal/mol) |
| --- | --- | --- | --- |
| OCN=C(O)C1=CC=CC(=S)C1 | O=C(NCO)c1cccc(S)c1 | -36.2 | -36.2 |
| OCN=C(O)c1cccc(S)c1 | O=C(NCO)c1cccc(S)c1 | -12.9 | -12.9 |
| O=C(NCO)C1=CC=CC(=S)C1 | O=C(NCO)c1cccc(S)c1 | -24.8 | -24.7 |
| OC(=NCS)c1cccc(-c2ccccc2)c1 | O=C(NCS)c1cccc(-c2ccccc2)c1 | -12.8 | -13.0 |
| OC(=NCS)c1cccc(Br)c1 | O=C(NCS)c1cccc(Br)c1 | -12.4 | -12.6 |
| OC(=NCS)c1cccc(C(F)(F)F)c1 | O=C(NCS)c1cccc(C(F)(F)F)c1 | -12.3 | -12.5 |
| OC(=NCS)c1cccc(Cl)c1 | O=C(NCS)c1cccc(Cl)c1 | -12.4 | -12.6 |
| OC(=NCS)c1cccc(F)c1 | O=C(NCS)c1cccc(F)c1 | -12.5 | -12.7 |
| O=[N+]([O-])c1cccc(C(O)=NCS)c1 | O=C(NCS)c1cccc([N+](=O)[O-])c1 | -12.2 | -12.5 |
| O=C(NC=[N+]([O-])O)c1cccc(C2CC2)c1 | O=C(NC[N+](=O)[O-])c1cccc(C2CC2)c1 | -13.4 | -13.1 |
| O=[N+]([O-])CN=C(O)c1cccc(C2CC2)c1 | O=C(NC[N+](=O)[O-])c1cccc(C2CC2)c1 | -13.1 | -13.7 |
| [O-][N+](O)=CN=C(O)c1cccc(C2CC2)c1 | O=C(NC[N+](=O)[O-])c1cccc(C2CC2)c1 | -16.5 | -17.1 |